Computed reaction energies (gas phase, 298.15 K, machine-learned potential, ±0.03 eV):

| reaction | type | heat of reaction (eV) |
| --- | --- | --- |
| CC(=O)c1cocc1N + [H][H] (hydrogen) → CC(O)c1cocc1N | hydrogenation of the C=O bond | -0.434 |
| COCC(=O)OCSC + C (methane) → COC (dimethyl ether) + CSCOC(C)=O | exchange of groups with methane | 0.057 |
| Brc1ccsc1 + O[N+](=O)[O-] (nitric acid) → O=[N+]([O-])c1sccc1Br + O (water) | nitration of the aromatic ring with nitric acid | -0.964 |
| CC1OCCCS1 + OO (hydrogen peroxide) → CC1OCCCS1=O + O (water) | oxidation of the sulfur atom with hydrogen peroxide | -2.207 |
| C=Cc1ccc(OC)o1 + O[N+](=O)[O-] (nitric acid) → C=Cc1oc(OC)cc1[N+](=O)[O-] + O (water) | nitration of the aromatic ring with nitric acid | -1.231 |
| Nc1ccc(C=O)cn1 + CN (methylamine) → CN=Cc1ccc(N)nc1 + O (water) | imine formation with methylamine | -0.240 |
| CC(=O)OCC(C)CS + ClCl (chlorine) → CC(=O)OCC(C)(Cl)CS + Cl (hydrogen chloride) | chlorination of a saturated carbon | -1.389 |
| C#CC(C=C)OCC=C + BrBr (bromine) → C#CC(OCC=C)C(Br)CBr | addition of bromine to the C=C bond | -1.316 |
| Sc1ncccn1 + ClCl (chlorine) → Sc1nccc(Cl)n1 + Cl (hydrogen chloride) | chlorination of the aromatic ring | -1.323 |
| CSN1CCC(Br)C1 + Cl (hydrogen chloride) → CSN1CCC(Cl)C1 + Br (hydrogen bromide) | exchange of bromine for chlorine | 0.079 |
| C=C(C)CS(N)(=O)=O + [H][H] (hydrogen) → CC(C)CS(N)(=O)=O | hydrogenation of the C=C bond | -1.223 |
| O=Cc1cocc1S + O[N+](=O)[O-] (nitric acid) → O=Cc1coc([N+](=O)[O-])c1S + O (water) | nitration of the aromatic ring with nitric acid | -1.083 |